Proton affinities of Cc1ccc(C(=O)OO)cc1, computed (gas phase, 298.15 K, machine-learned potential, ±2 kJ/mol)

ion formed,atom,proton affinity (kJ/mol)
Cc1ccc(C(=[OH+])OO)cc1,O,832